Electron affinities of radicals, computed (gas phase, 298.15 K, ±3 kJ/mol)

radical: anion; electron affinity (kJ/mol)
CC[Si](C)([CH]C(=O)C1CCCCC1)c1ccccc1Cl: CC[Si](C)([CH-]C(=O)C1CCCCC1)c1ccccc1Cl; 237
CC[Si](C)(CC(=O)[C]1CCCCC1)c1ccccc1Cl: CC[Si](C)(CC(=O)[C-]1CCCCC1)c1ccccc1Cl; 160
CC[Si](C)(COC(F)(F)F)c1cc([N]C)c(Cl)cc1S: CC[Si](C)(COC(F)(F)F)c1cc([N-]C)c(Cl)cc1S; 235
CC[Si](C)(COC(F)(F)F)c1cc(NC)c(Cl)cc1[S]: CC[Si](C)(COC(F)(F)F)c1cc(NC)c(Cl)cc1[S-]; 259
CCC1=C(F)C(Oc2cc3ccc(F)cc3nn2)=C(NN)[N]1: CCc1[n-]c(NN)c(Oc2cc3ccc(F)cc3nn2)c1F; 214
CCc1[nH]c([N]N)c(Oc2cc3ccc(F)cc3nn2)c1F: CCc1[nH]c([N-]N)c(Oc2cc3ccc(F)cc3nn2)c1F; 145
CCc1[nH]c(N[NH])c(Oc2cc3ccc(F)cc3nn2)c1F: CCc1[nH]c(N[NH-])c(Oc2cc3ccc(F)cc3nn2)c1F; 140